**Electron affinities of radicals, computed (isolated molecules, 298.15 K, ±1.9 kJ/mol)**

radical: anion; electron affinity (kJ/mol)
Cn1nnc(CC[O])n1: Cn1nnc(CC[O-])n1; 200.1
Cn1nnc([N]N)n1: Cn1nnc([N-]N)n1; 118.4
Cn1nnc(N[NH])n1: Cn1nnc(N[NH-])n1; 53.1
Cn1nnc([O])c1Cl: Cn1nnc([O-])c1Cl; 230.9
Cn1nnnc1[S]: Cn1nnnc1[S-]; 316.8